Enthalpies of isomers of C15H19NO4S (calculated, isolated molecules, 298.15 K, machine-learned potential, ±0.3 kcal/mol):

| isomer | relative enthalpy (kcal/mol) |
| --- | --- |
| O=C(O)[C@@H]1CC[C@H](S(=O)(=O)c2cccc3c2CCCN3)C1 | 1.3 |
| O=C(O)[C@@H]1CC[C@@H](S(=O)(=O)c2cccc3c2CCCN3)C1 | 0.0 |